Calculated bonds broken and formed (gas phase, 298.15 K, bond dissociation enthalpies in kJ/mol, ±2 kJ/mol):

CC(=O)Oc1cccc(C(N)=O)c1 + ClCl → CC(=O)Oc1cccc(Cl)c1 + NC(=O)Cl
Broken: C-C in CC(=O)Oc1cccc(C(N)=O)c1 423.0, Cl-Cl in ClCl 242.0
Formed: C-Cl in CC(=O)Oc1cccc(Cl)c1 404.0, C-Cl in NC(=O)Cl 353.2
ΔH = 665.0 - 757.2 = -92.2 kJ/mol

CC(=O)Oc1cccc(N)c1 + OO → CC(=O)Oc1cccc(O)c1 + NO
Broken: C-N in CC(=O)Oc1cccc(N)c1 437.3, O-O in OO 209.5
Formed: C-O in CC(=O)Oc1cccc(O)c1 466.6, N-O in NO 265.9
ΔH = 646.8 - 732.5 = -85.7 kJ/mol